**Computed enthalpies of isomers (isolated molecules, 298.15 K)**

C3H5ClO3 (±0.7 kJ/mol):

| isomer | ΔH relative to the lowest isomer listed (kJ/mol) |
| --- | --- |
| O=C[C@@H](O)[C@H](O)Cl | 0 |
| O=C[C@@H](O)[C@@H](O)Cl | 3 |

C8H9N3O (±0.9 kJ/mol):

| isomer | ΔH relative to the lowest isomer listed (kJ/mol) |
| --- | --- |
| NC(=O)/C=N/Cc1ccncc1 | 0 |
| NC(=O)/C=N\Cc1ccncc1 | 25 |

C5H9NS (±0.7 kJ/mol):

| isomer | ΔH relative to the lowest isomer listed (kJ/mol) |
| --- | --- |
| C=C/C(CS)=N/C | 0 |
| C=C/C(CS)=N\C | 2 |

C13H19N5O3S (±4 kJ/mol):

| isomer | ΔH relative to the lowest isomer listed (kJ/mol) |
| --- | --- |
| O=C(Oc1ncon1)[C@@]12NCC[C@@]13CCNC[C@H]3CNCS2 | 0 |
| CN[C@@H]1C[C@H]1C(=O)[C@@]1(C(=O)O)[C@@H](N(C)C)c2nnsc2[C@@H]1N | 7 |

C11H9N (±2 kJ/mol):

| isomer | ΔH relative to the lowest isomer listed (kJ/mol) |
| --- | --- |
| C=Cc1ccc2ccccc2n1 | 0 |
| C=Cc1ccc2cccnc2c1 | 6 |
| C=Cc1ccnc2ccccc12 | 12 |
| C=Cc1cncc2ccccc12 | 18 |
| C=Cc1cccc2ccncc12 | 20 |
| c1cnc2ccc3c(c2c1)CC3 | 60 |
| c1cnc2c3c(ccc2c1)CC3 | 60 |
| C#Cc1c[nH]c2cc(C)ccc12 | 106 |
| C#Cc1ccc2c(C)c[nH]c2c1 | 108 |
| CC#Cc1cccc(CC#N)c1 | 138 |
| CC#Cc1ccc(CC#N)cc1 | 138 |
| C#CCc1cccc(CC#N)c1 | 161 |

C8H12O2 (±0.8 kJ/mol):

| isomer | ΔH relative to the lowest isomer listed (kJ/mol) |
| --- | --- |
| CO/C=C/[C@@H]1C[C@@H]1[C@@H]1CO1 | 0 |
| CO/C=C/[C@@H]1C[C@H]1[C@H]1CO1 | 2 |
| CO/C=C\[C@@H]1C[C@@H]1[C@@H]1CO1 | 5 |
| CO/C=C\[C@@H]1C[C@@H]1[C@H]1CO1 | 11 |